**Reaction enthalpies from bond strengths (calculated, gas phase, 298.15 K, bond dissociation enthalpies in kJ/mol, ±2 kJ/mol)**

N#CC1CCCC(Cl)C1 + chlorine (ClCl) -> N#CC1(Cl)CCCC(Cl)C1 + hydrogen chloride (Cl): ΔH -110.9 kJ/mol
  broken: C-H in N#CC1CCCC(Cl)C1 380.1, Cl-Cl in chlorine (ClCl) 242.0
  formed: C-Cl in N#CC1(Cl)CCCC(Cl)C1 301.9, H-Cl in hydrogen chloride (Cl) 431.1